## Geometry (computed, gas phase, Å, at the energy minimum)

37
C15H21N
H -2.97 2.61 0.17
C -3.71 2.37 2.22
H 2.06 -3.55 -1.18
C 3.05 -0.41 -1.87
H 0.53 -2.05 -0.29
H -2.19 1.43 3.62
H -2.77 -0.03 1.69
C 0.98 -1.10 -0.58
H 2.80 0.64 -1.74
C -1.05 0.69 0.63
H -1.80 -1.03 -0.41
H 4.14 -3.99 -2.43
C -2.33 0.93 1.41
N 4.60 -2.01 -2.76
C 2.24 -1.41 -1.34
H 1.73 0.64 0.43
H 4.85 0.02 -2.97
C -3.42 1.84 0.80
H 1.99 -0.85 1.31
C -2.31 1.87 2.63
H -0.64 1.67 0.36
H 0.40 0.61 -1.76
C 2.65 -2.72 -1.56
C -0.02 -0.04 1.48
H -1.56 2.65 2.50
H -2.03 0.47 -1.28
C 4.21 -0.75 -2.56
C -0.04 -0.34 -1.44
C -1.32 -0.08 -0.66
C 1.27 -0.31 0.70
H 0.20 0.53 2.38
H -0.44 -0.99 1.81
H -3.93 3.42 2.34
H -4.49 1.78 2.70
C 3.82 -2.97 -2.26
H -4.24 1.37 0.25
H -0.26 -0.92 -2.35
SMILES: c1cc([C@H]2CC[C@H](C3CCC3)CC2)ccn1